Conformers (computed, isolated molecules, atoms numbered as in the SMILES, hydrogens last, machine-learned potential, ±0.1 kcal/mol):

COC(=O)[C@@H]1CC[C@@H](CO)[C@@H](CN)C1

| conformer | shape | ΔE (kcal/mol) |
| --- | --- | --- |
| 1 | C1-O2-C3-O4 1°; O2-C3-C5-C6 -164°; C7-C8-C9-O10 176°; C8-C9-O10-H26 -78°; C8-C11-C12-N13 -87°; C3 on C5 equatorial; C9 on C8 equatorial; C12 on C11 axial; hydrogen bond O10-H···N13 1.99 Å | 0.00 |
| 2 | C1-O2-C3-O4 -1°; O2-C3-C5-C6 35°; C7-C8-C9-O10 176°; C8-C9-O10-H26 -78°; C8-C11-C12-N13 -88°; C3 on C5 equatorial; C9 on C8 equatorial; C12 on C11 axial; hydrogen bond O10-H···N13 2.00 Å | 0.58 |
| 3 | C1-O2-C3-O4 1°; O2-C3-C5-C6 -162°; C7-C8-C9-O10 177°; C8-C9-O10-H26 65°; C8-C11-C12-N13 -179°; C3 on C5 equatorial; C9 on C8 equatorial; C12 on C11 axial | 3.83 |
| 4 | C1-O2-C3-O4 -1°; O2-C3-C5-C6 -78°; C7-C8-C9-O10 -67°; C8-C9-O10-H26 177°; C8-C11-C12-N13 178°; C3 on C5 equatorial; C9 on C8 equatorial; C12 on C11 axial | 4.12 |
| 5 | C1-O2-C3-O4 2°; O2-C3-C5-C6 -156°; C7-C8-C9-O10 -69°; C8-C9-O10-H26 174°; C8-C11-C12-N13 -177°; C3 on C5 equatorial; C9 on C8 equatorial; C12 on C11 axial | 4.19 |

COC(=O)[C@@H]1CC[C@@H](CO)[C@H](CN)C1

| conformer | shape | ΔE (kcal/mol) |
| --- | --- | --- |
| 1 | C1-O2-C3-O4 0°; O2-C3-C5-C6 59°; C7-C8-C9-O10 -155°; C8-C9-O10-H26 -19°; C8-C11-C12-N13 -51°; C3 on C5 equatorial; C9 on C8 equatorial; C12 on C11 equatorial; hydrogen bond O10-H···N13 1.95 Å | 0.00 |
| 2 | C1-O2-C3-O4 1°; O2-C3-C5-C6 -163°; C7-C8-C9-O10 68°; C8-C9-O10-H26 -176°; C8-C11-C12-N13 -59°; C3 on C5 equatorial; C9 on C8 equatorial; C12 on C11 equatorial | 2.03 |
| 3 | C1-O2-C3-O4 -1°; O2-C3-C5-C6 -79°; C7-C8-C9-O10 -158°; C8-C9-O10-H26 83°; C8-C11-C12-N13 -57°; C3 on C5 equatorial; C9 on C8 equatorial; C12 on C11 equatorial | 2.24 |
| 4 | C1-O2-C3-O4 0°; O2-C3-C5-C6 -71°; C7-C8-C9-O10 -56°; C8-C9-O10-H26 67°; C8-C11-C12-N13 -55°; C3 on C5 equatorial; C9 on C8 equatorial; C12 on C11 equatorial | 2.33 |
| 5 | C1-O2-C3-O4 1°; O2-C3-C5-C6 -164°; C7-C8-C9-O10 65°; C8-C9-O10-H26 69°; C8-C11-C12-N13 -59°; C3 on C5 equatorial; C9 on C8 equatorial; C12 on C11 equatorial | 2.36 |

COC(=O)[C@@H]1CC[C@H](CO)[C@H](CN)C1

| conformer | shape | ΔE (kcal/mol) |
| --- | --- | --- |
| 1 | C1-O2-C3-O4 -1°; O2-C3-C5-C6 -70°; C7-C8-C9-O10 56°; C8-C9-O10-H26 67°; C8-C11-C12-N13 51°; C3 on C5 equatorial; C9 on C8 axial; C12 on C11 equatorial | 0.00 |
| 2 | C1-O2-C3-O4 -1°; O2-C3-C5-C6 -73°; C7-C8-C9-O10 154°; C8-C9-O10-H26 -80°; C8-C11-C12-N13 58°; C3 on C5 equatorial; C9 on C8 axial; C12 on C11 equatorial | 1.06 |
| 3 | C1-O2-C3-O4 1°; O2-C3-C5-C6 -148°; C7-C8-C9-O10 176°; C8-C9-O10-H26 76°; C8-C11-C12-N13 81°; hydrogen bond O10-H···N13 1.92 Å | 1.13 |
| 4 | C1-O2-C3-O4 -1°; O2-C3-C5-C6 -75°; C7-C8-C9-O10 54°; C8-C9-O10-H26 173°; C8-C11-C12-N13 -77°; C3 on C5 equatorial; C9 on C8 axial; C12 on C11 equatorial | 1.15 |
| 5 | C1-O2-C3-O4 1°; O2-C3-C5-C6 -164°; C7-C8-C9-O10 -55°; C8-C9-O10-H26 -66°; C8-C11-C12-N13 77°; hydrogen bond O10-H···N13 1.85 Å | 2.15 |

COC(=O)[C@@H]1CC[C@@H](CO)[C@H](CO)C1

| conformer | shape | ΔE (kcal/mol) |
| --- | --- | --- |
| 1 | C1-O2-C3-O4 -1°; O2-C3-C5-C6 -74°; C7-C8-C9-O10 -163°; C8-C9-O10-H26 -74°; C8-C11-C12-O13 78°; C3 on C5 equatorial; C9 on C8 equatorial; C12 on C11 equatorial; hydrogen bond O10-H···O13 1.84 Å | 0.00 |
| 2 | C1-O2-C3-O4 1°; O2-C3-C5-C6 -160°; C7-C8-C9-O10 -162°; C8-C9-O10-H26 -75°; C8-C11-C12-O13 78°; C3 on C5 equatorial; C9 on C8 equatorial; C12 on C11 equatorial; hydrogen bond O10-H···O13 1.86 Å | 0.24 |
| 3 | C1-O2-C3-O4 0°; O2-C3-C5-C6 56°; C7-C8-C9-O10 71°; C8-C9-O10-H26 79°; C8-C11-C12-O13 78°; C3 on C5 equatorial; C9 on C8 equatorial; C12 on C11 equatorial; hydrogen bond O10-H···O13 2.05 Å | 0.59 |
| 4 | C1-O2-C3-O4 -1°; O2-C3-C5-C6 -74°; C7-C8-C9-O10 -55°; C8-C9-O10-H26 -70°; C8-C11-C12-O13 -180°; C3 on C5 equatorial; C9 on C8 equatorial; C12 on C11 equatorial | 3.09 |
| 5 | C1-O2-C3-O4 1°; O2-C3-C5-C6 -154°; C7-C8-C9-O10 -54°; C8-C9-O10-H26 -67°; C8-C11-C12-O13 -179°; C3 on C5 equatorial; C9 on C8 equatorial; C12 on C11 equatorial | 3.19 |

COC(=O)[C@@H]1CC[C@H](CO)[C@@H](CO)C1

| conformer | shape | ΔE (kcal/mol) |
| --- | --- | --- |
| 1 | C1-O2-C3-O4 0°; O2-C3-C5-C6 -50°; C7-C8-C9-O10 161°; C8-C9-O10-H26 74°; C8-C11-C12-O13 -76°; C3 on C5 axial; C9 on C8 equatorial; C12 on C11 equatorial; hydrogen bond O10-H···O13 1.84 Å | 0.00 |
| 2 | C1-O2-C3-O4 0°; O2-C3-C5-C6 -52°; C7-C8-C9-O10 159°; C8-C9-O10-H26 -98°; C8-C11-C12-O13 53°; C3 on C5 axial; C9 on C8 equatorial; C12 on C11 equatorial; hydrogen bond O13-H···O10 2.10 Å | 0.65 |
| 3 | C1-O2-C3-O4 1°; O2-C3-C5-C6 178°; C7-C8-C9-O10 -75°; C8-C9-O10-H26 58°; C8-C11-C12-O13 -85°; C3 on C5 axial; C9 on C8 equatorial; C12 on C11 equatorial; hydrogen bond O13-H···O10 1.96 Å | 0.83 |
| 4 | C1-O2-C3-O4 0°; O2-C3-C5-C6 167°; C7-C8-C9-O10 -70°; C8-C9-O10-H26 175°; C8-C11-C12-O13 55°; C3 on C5 axial; C9 on C8 equatorial; C12 on C11 equatorial | 1.95 |
| 5 | C1-O2-C3-O4 0°; O2-C3-C5-C6 171°; C7-C8-C9-O10 58°; C8-C9-O10-H26 178°; C8-C11-C12-O13 -82°; C3 on C5 axial; C9 on C8 equatorial; C12 on C11 equatorial | 3.21 |

COC(=O)[C@@H]1CC[C@@H](Cl)[C@H](SC)C1

| conformer | shape | ΔE (kcal/mol) |
| --- | --- | --- |
| 1 | C1-O2-C3-O4 1°; O2-C3-C5-C6 -161°; C8-C10-S11-C12 96°; C3 on C5 equatorial; Cl9 on C8 equatorial; S11 on C10 equatorial | 0.00 |
| 2 | C1-O2-C3-O4 -1°; O2-C3-C5-C6 -80°; C8-C10-S11-C12 96°; C3 on C5 equatorial; Cl9 on C8 equatorial; S11 on C10 equatorial | 0.14 |
| 3 | C1-O2-C3-O4 1°; O2-C3-C5-C6 -155°; C8-C10-S11-C12 -49°; C3 on C5 equatorial; Cl9 on C8 equatorial; S11 on C10 equatorial | 0.38 |
| 4 | C1-O2-C3-O4 -1°; O2-C3-C5-C6 -80°; C8-C10-S11-C12 -53°; C3 on C5 equatorial; Cl9 on C8 equatorial; S11 on C10 equatorial | 0.47 |
| 5 | C1-O2-C3-O4 0°; O2-C3-C5-C6 56°; C8-C10-S11-C12 94°; C3 on C5 equatorial; Cl9 on C8 equatorial; S11 on C10 equatorial | 0.69 |